Heats of reaction, calculated (isolated molecules, 298.15 K, ±0.03 eV)

reaction                                                                                type                                                                  heat of reaction (eV)
COC(=O)N1CCC(N)C1 + water, O → NC1CCN(C(=O)O)C1 + methanol, CO                          reverse of the esterification with methanol                           0.172
NC1(Cl)CCN(C(=O)O)C1 + hydrogen chloride, Cl → NC1CCN(C(=O)O)C1 + chlorine, ClCl        reverse of the chlorination of a saturated carbon                     1.534
NC1(Cl)CCN(C(F)(F)F)C1 + hydrogen chloride, Cl → NC1CCN(C(F)(F)F)C1 + chlorine, ClCl    reverse of the chlorination of a saturated carbon                     1.526
NC1CCN(C(F)(F)F)C1Cl + hydrogen chloride, Cl → NC1CCN(C(F)(F)F)C1 + chlorine, ClCl      reverse of the chlorination of a saturated carbon                     1.451
NC1CCN(C(=O)O)C1 + water, O → NC1CCN(C=O)C1 + hydrogen peroxide, OO                     reverse of the oxidation of the C(=O)-H group with hydrogen peroxide  3.625
NC1CCN(C=O)C1Cl + hydrogen chloride, Cl → NC1CCN(C=O)C1 + chlorine, ClCl                reverse of the chlorination of a saturated carbon                     1.424
NC1CC(Cl)N(CO)C1 + hydrogen chloride, Cl → NC1CCN(CO)C1 + chlorine, ClCl                reverse of the chlorination of a saturated carbon                     1.547
NC1CCN(CO)C1Cl + hydrogen chloride, Cl → NC1CCN(CO)C1 + chlorine, ClCl                  reverse of the chlorination of a saturated carbon                     1.664
NC1CCN(c2ccc(Cl)cc2)C1 + hydrogen chloride, Cl → NC1CCN(c2ccccc2)C1 + chlorine, ClCl    reverse of the chlorination of the aromatic ring                      1.284
NC1CCN(c2ccccc2Cl)C1 + hydrogen chloride, Cl → NC1CCN(c2ccccc2)C1 + chlorine, ClCl      reverse of the chlorination of the aromatic ring                      1.132
NCC1CCN(C(=O)O)C1Cl + hydrogen chloride, Cl → NCC1CCN(C(=O)O)C1 + chlorine, ClCl        reverse of the chlorination of a saturated carbon                     1.442
COC(=O)N1CCC(CN)C1 + water, O → NCC1CCN(C(=O)O)C1 + methanol, CO                        reverse of the esterification with methanol                           0.172
NCC1(Cl)CCN(C(F)(F)F)C1 + hydrogen chloride, Cl → NCC1CCN(C(F)(F)F)C1 + chlorine, ClCl  reverse of the chlorination of a saturated carbon                     1.430
NCC1CC(Cl)N(C(F)(F)F)C1 + hydrogen chloride, Cl → NCC1CCN(C(F)(F)F)C1 + chlorine, ClCl  reverse of the chlorination of a saturated carbon                     1.396
NCC1CN(C2CC2)CC1Cl + hydrogen chloride, Cl → NCC1CCN(C2CC2)C1 + chlorine, ClCl          reverse of the chlorination of a saturated carbon                     1.320
CCCN1CCC(CN)C1 → NCC1CCN(C2CC2)C1 + hydrogen, [H][H]                                    reverse of the opening of the three-membered ring with hydrogen       1.553